Calculated tautomeric equilibria (isolated molecules, 298.15 K, ±1.4 to 3 kJ/mol):

tautomer A	tautomer B	ΔH (A to B) (kJ/mol)	ΔG (A to B) (kJ/mol)	B at equilibrium (%)
Nc1ccc(CC(=NO)c2ccc(Cl)cc2)cc1	Nc1ccc(CC(N=O)c2ccc(Cl)cc2)cc1	74.5	71.7	<1
C=C(C)NC(N)=S	C=C(C)NC(=N)S	48.9	46.3	<1
C=C(C)NC(N)=S	C=C(C)N=C(N)S	35.5	34.3	<1
C=C(C)NC(N)=S	CC(C)=NC(=N)S	34.4	29.8	<1
C=C(C)NC(N)=S	CC(C)=NC(N)=S	-9.0	-12.6	>99